Computed reaction enthalpies from bond strengths (isolated molecules, 298.15 K, bond dissociation enthalpies in kJ/mol, ±2 kJ/mol)

NC(=O)c1ccsn1 + chlorine (ClCl) → NC(=O)Cl + Clc1ccsn1: ΔH -78.8 kJ/mol
  broken: C-C in NC(=O)c1ccsn1 427.4, Cl-Cl in chlorine (ClCl) 242.0
  formed: C-Cl in NC(=O)Cl 353.2, C-Cl in Clc1ccsn1 395.0